**Calculated acidities (isolated molecules, 298.15 K, machine-learned potential, ±2 kJ/mol)**

**N=C(C[N+](=O)[O-])OCc1ccc(N)cc1**

ion formed: atom | deprotonation enthalpy (kJ/mol)
N=C([CH-][N+](=O)[O-])OCc1ccc(N)cc1: C | 1398.3
N=C(C[N+](=O)[O-])OCc1ccc([NH-])cc1: N | 1489.9

**N=C(C[N+](=O)[O-])OCc1cccs1**

N=C([CH-][N+](=O)[O-])OCc1cccs1: C | 1389.1

**N=C(C[SiH3])OCB(O)O**

N=C(C[SiH3])OCB([O-])O: O | 1473.7

**N=C(Cc1ccc(C(F)(F)F)cc1)OCS**

N=C(Cc1ccc(C(F)(F)F)cc1)OC[S-]: S | 1438.9